## Proton affinities, calculated (isolated molecules, 298.15 K, ±0.5 kcal/mol)

### CC(=N)OC[Si](C)(C)C

| ion formed | atom | proton affinity (kcal/mol) |
| --- | --- | --- |
| CC(=[NH2+])OC[Si](C)(C)C | N | 229.8 |
| CC(=N)[OH+]C[Si](C)(C)C | O | 192.0 |

### C#Cc1nc(F)n[nH]1

| ion formed | atom | proton affinity (kcal/mol) |
| --- | --- | --- |
| C#Cc1[nH]nc(F)[nH+]1 | N | 204.2 |
| C#Cc1nc(F)[nH+][nH]1 | N | 194.9 |

### CC(=O)C(C#N)NC(=O)c1ccccc1

| ion formed | atom | proton affinity (kcal/mol) |
| --- | --- | --- |
| CC(=O)C(C#N)NC(=[OH+])c1ccccc1 | O | 210.4 |
| CC(=O)C(C#[NH+])NC(=O)c1ccccc1 | N | 193.9 |